Enthalpies of isomers (computed, isolated molecules, 298.15 K)

C8H14O2S (±2 kJ/mol):

isomer: relative enthalpy (kJ/mol)
CC(C)(C)C#CCS(C)(=O)=O: 158
CC(=O)OCC(=S)C(C)(C)C: 0

C9H7FO2 (±0.9 kJ/mol):

C=C/C=C(/F)C(=O)c1ccco1: 8
C=C/C=C(\F)C(=O)c1ccco1: 0

C8H13N3O (±2 kJ/mol):

CN(/C=N/O)[C@@H]1CCC[C@H]1C#N: 105
Cc1cnccc1N(N)CCO: 39
CCOc1ncnnc1C(C)C: 0

C13H16N4OS (±3 kJ/mol):

OC[C@@H]1CN[C@H](CSc2ccc3nncnc3c2)C1: 53
CN[C@@H]1CCSc2ccc(OCc3nc[nH]n3)cc21: 0

C6H6O5 (±2 kJ/mol):

CC(=O)OC(=O)C(=O)[C@@H]1CO1: 256
O=CCC(=O)OC(=O)CC=O: 167
O=CCOC(=O)/C=C/C(=O)O: 152
O=CC(=O)CC(=O)CC(=O)O: 146
O=C[C@@H]1COC(=O)[C@H]1C(=O)O: 89
O=C=C(CCC(=O)O)C(=O)O: 71
COC(=O)[C@@H]1CC(=O)OC1=O: 59
O=C(O)C[C@@H]1CC(=O)OC1=O: 0

C13H18N2S (±1.1 kJ/mol):

c1cc(C[C@@H]2CC[C@@H]3CCSC[C@@H]32)cnn1: 10
c1cc(C[C@@H]2CC[C@H]3CCSC[C@H]32)cnn1: 9
c1cc(C[C@@H]2CC[C@H]3CCSC[C@@H]32)cnn1: 8
c1cc(C[C@@H]2CC[C@@H]3CCSC[C@H]32)cnn1: 0

C5H9Br (±0.7 kJ/mol):

C[C@@H]1CC[C@@H]1Br: 5
C[C@@H]1CC[C@H]1Br: 0

C2H4F3O4P (±1.9 kJ/mol):

O=P(O)(O)COC(F)(F)F: 80
O=P(O)(O)OCC(F)(F)F: 0